**Calculated heats of reaction (gas phase, 298.15 K, ±0.6 kcal/mol)**

reaction: type; ΔH (kcal/mol); ΔG (kcal/mol)
CC(CCl)CC#CCBr + Cl ⇌ CC(C)CC#CCBr + ClCl: reverse of the chlorination of a saturated carbon; 29.3; 28.4
CC(C)CC=CCBr ⇌ CC(C)CC#CCBr + [H][H]: reverse of the hydrogenation of the C#C bond to C=C; 41.2; 32.0
CC(C)(Cl)CC#CCBr + Cl ⇌ CC(C)CC#CCBr + ClCl: reverse of the chlorination of a saturated carbon; 33.3; 32.2
CC(C)CC#CCN + Br ⇌ CC(C)CC#CCBr + N: reverse of the exchange of bromine for amino; -3.8; -4.0
CC(C)CC#CCCl + Br ⇌ CC(C)CC#CCBr + Cl: reverse of the exchange of bromine for chlorine; -2.9; -2.7
CCC + CCC#CCBr ⇌ CC(C)CC#CCBr + C: reverse of the exchange of groups with methane; -5.2; -2.8